**Enthalpies of homolysis (computed, gas phase, 298.15 K, some bonds left out, ±0.03 eV)**

**CC(C=O)Oc1cc(N)n[nH]1**

bond,radicals formed,enthalpy of homolysis (eV)
C-O,C[CH]C=O + Nc1cc([O])[nH]n1,1.898
C-C,[CH3] + Nc1cc(O[CH]C=O)[nH]n1,3.433
C-C,C[CH]Oc1cc(N)n[nH]1 + [CH]=O,3.459
C-H,C[C](C=O)Oc1cc(N)n[nH]1 + [H],3.721
N-H,CC(C=O)OC1=CC(N)=N[N]1 + [H],3.777
C-H,CC([C]=O)Oc1cc(N)n[nH]1 + [H],3.899
N-H,CC(C=O)Oc1cc([NH])n[nH]1 + [H],3.911
C-H,[CH2]C(C=O)Oc1cc(N)n[nH]1 + [H],4.452
C-O,CC([O])C=O + Nc1c[c][nH]n1,4.631
C-N,CC(C=O)Oc1c[c]n[nH]1 + [NH2],4.735
C-H,CC(C=O)Oc1[c]c(N)n[nH]1 + [H],5.251

**CC(CB(O)O)c1c[nH]c(C(=O)CO)c1Cl**

bond,radicals formed,enthalpy of homolysis (eV)
C-C,C[CH]c1c[nH]c(C(=O)CO)c1Cl + [CH2]B(O)O,3.137
C-C,[CH3] + O=C(CO)c1[nH]cc([CH]CB(O)O)c1Cl,3.373
C-H,CC(CB(O)O)c1c[nH]c(C(=O)[CH]O)c1Cl + [H],3.487
C-C,CC(CB(O)O)c1c[nH]c([C]=O)c1Cl + [CH2]O,3.708
C-H,C[C](CB(O)O)c1c[nH]c(C(=O)CO)c1Cl + [H],3.836
C-O,[CH2]C(=O)c1[nH]cc(C(C)CB(O)O)c1Cl + [OH],3.907
C-H,CC([CH]B(O)O)c1c[nH]c(C(=O)CO)c1Cl + [H],4.106
C-Cl,CC(CB(O)O)c1[c]c(C(=O)CO)[nH]c1 + [Cl],4.376
C-H,[CH2]C(CB(O)O)c1c[nH]c(C(=O)CO)c1Cl + [H],4.420
C-B,[CH2]C(C)c1c[nH]c(C(=O)CO)c1Cl + O[B]O,4.443
N-H,CC(CB(O)O)C1=C[N]C(C(=O)CO)=C1Cl + [H],4.456
C-C,C[CH]CB(O)O + O=C(CO)c1[nH]c[c]c1Cl,4.707
O-H,CC(CB(O)O)c1c[nH]c(C(=O)C[O])c1Cl + [H],4.805
O-H,CC(CB([O])O)c1c[nH]c(C(=O)CO)c1Cl + [H],4.935
C-C,CC(CB(O)O)c1c[nH][c]c1Cl + O=[C]CO,4.970
C-H,CC(CB(O)O)c1[c][nH]c(C(=O)CO)c1Cl + [H],5.196
B-O,CC(C[B]O)c1c[nH]c(C(=O)CO)c1Cl + [OH],6.451

**CC(CB(O)O)n1ncc(P(C)COc2cncn2C(F)(F)F)n1**

bond,radicals formed,enthalpy of homolysis (eV)
C-O,[CH2]P(C)c1cnn(C(C)CB(O)O)n1 + [O]c1cncn1C(F)(F)F,2.177
C-P,C[P]c1cnn(C(C)CB(O)O)n1 + [CH2]Oc1cncn1C(F)(F)F,3.109
C-P,CC(CB(O)O)n1ncc([P]COc2cncn2C(F)(F)F)n1 + [CH3],3.156
C-N,CC(CB(O)O)n1ncc(P(C)COC2=CN=C[N]2)n1 + F[C](F)F,3.306
C-C,C[CH]n1ncc(P(C)COc2cncn2C(F)(F)F)n1 + [CH2]B(O)O,3.596
C-C,[CH3] + CP(COc1cncn1C(F)(F)F)c1cnn([CH]CB(O)O)n1,3.641
C-H,C[C](CB(O)O)n1ncc(P(C)COc2cncn2C(F)(F)F)n1 + [H],3.962
C-H,CC([CH]B(O)O)n1ncc(P(C)COc2cncn2C(F)(F)F)n1 + [H],4.155
C-H,CC(CB(O)O)n1ncc(P(C)[CH]Oc2cncn2C(F)(F)F)n1 + [H],4.231
C-P,CC(CB(O)O)n1n[c]cn1 + C[P]COc1cncn1C(F)(F)F,4.285
C-H,[CH2]P(COc1cncn1C(F)(F)F)c1cnn(C(C)CB(O)O)n1 + [H],4.306
C-N,C[CH]CB(O)O + CP(COc1cncn1C(F)(F)F)C1=N[N]N=C1,4.366
C-H,[CH2]C(CB(O)O)n1ncc(P(C)COc2cncn2C(F)(F)F)n1 + [H],4.474
C-O,CC(CB(O)O)n1ncc(P(C)C[O])n1 + FC(F)(F)n1[c]cnc1,4.518
C-B,[CH2]C(C)n1ncc(P(C)COc2cncn2C(F)(F)F)n1 + O[B]O,4.692
O-H,CC(CB([O])O)n1ncc(P(C)COc2cncn2C(F)(F)F)n1 + [H],4.949
C-H,CC(CB(O)O)n1ncc(P(C)COc2cn[c]n2C(F)(F)F)n1 + [H],5.121
C-H,CC(CB(O)O)n1ncc(P(C)COc2[c]ncn2C(F)(F)F)n1 + [H],5.168
C-H,CC(CB(O)O)n1n[c]c(P(C)COc2cncn2C(F)(F)F)n1 + [H],5.182
C-F,CC(CB(O)O)n1ncc(P(C)COc2cncn2[C](F)F)n1 + [F],5.459
B-O,CC(C[B]O)n1ncc(P(C)COc2cncn2C(F)(F)F)n1 + [OH],6.426

**CC(CBr)(c1n[nH]c(S(N)(=O)=O)n1)C(N)N**

bond,radicals formed,enthalpy of homolysis (eV)
C-C,C[C](CBr)c1n[nH]c(S(N)(=O)=O)n1 + N[CH]N,3.033
C-Br,[CH2]C(C)(c1n[nH]c(S(N)(=O)=O)n1)C(N)N + [Br],3.189
C-C,[CH3] + NC(N)[C](CBr)c1n[nH]c(S(N)(=O)=O)n1,3.431
C-C,C[C](c1n[nH]c(S(N)(=O)=O)n1)C(N)N + [CH2]Br,3.469
N-S,CC(CBr)(c1n[nH]c([S](=O)=O)n1)C(N)N + [NH2],3.513
C-N,CC([CH]N)(CBr)c1n[nH]c(S(N)(=O)=O)n1 + [NH2],3.636
C-S,CC(CBr)(c1n[c][nH]n1)C(N)N + N[S](=O)=O,3.764
C-H,CC(CBr)([C](N)N)c1n[nH]c(S(N)(=O)=O)n1 + [H],4.002
C-H,CC([CH]Br)(c1n[nH]c(S(N)(=O)=O)n1)C(N)N + [H],4.343
N-H,CC(CBr)(c1n[nH]c(S(N)(=O)=O)n1)C([NH])N + [H],4.370
C-H,[CH2]C(CBr)(c1n[nH]c(S(N)(=O)=O)n1)C(N)N + [H],4.461
C-C,C[C](CBr)C(N)N + NS(=O)(=O)c1n[c]n[nH]1,4.619
N-H,CC(CBr)(C1=N[N]C(S(N)(=O)=O)=N1)C(N)N + [H],4.768
N-H,CC(CBr)(c1n[nH]c(S([NH])(=O)=O)n1)C(N)N + [H],4.777

**CC(CBr)c1nnn[nH]1**

bond,radicals formed,enthalpy of homolysis (eV)
C-Br,[CH2]C(C)c1nnn[nH]1 + [Br],3.114
C-C,C[CH]c1nnn[nH]1 + [CH2]Br,3.458
C-C,[CH3] + BrC[CH]c1nnn[nH]1,3.505
C-H,C[C](CBr)c1nnn[nH]1 + [H],3.794
C-H,CC([CH]Br)c1nnn[nH]1 + [H],4.328
C-H,[CH2]C(CBr)c1nnn[nH]1 + [H],4.452
N-H,CC(CBr)C1=NN=N[N]1 + [H],4.764
C-C,C[CH]CBr + [c]1nnn[nH]1,4.766

**CC(CC(=O)O)N1CCCC2CCCSC2N1**

bond,radicals formed,enthalpy of homolysis (eV)
C-N,C[CH]CC(=O)O + C1C[N]NC2SCCCC2C1,2.997
C-C,C[CH]N1CCCC2CCCSC2N1 + [CH2]C(=O)O,3.487
N-H,CC(CC(=O)O)N1CCCC2CCCSC2[N]1 + [H],3.540
C-C,[CH3] + O=C(O)C[CH]N1CCCC2CCCSC2N1,3.660
C-H,CC(CC(=O)O)N1CCCC2CCCS[C]2N1 + [H],3.904
C-H,CC(CC(=O)O)N1CCCC2CC[CH]SC2N1 + [H],4.029
C-H,CC(CC(=O)O)N1CCC[C]2CCCSC2N1 + [H],4.060
C-H,CC(CC(=O)O)N1[CH]CCC2CCCSC2N1 + [H],4.138
C-H,C[C](CC(=O)O)N1CCCC2CCCSC2N1 + [H],4.145
C-C,[CH2]C(C)N1CCCC2CCCSC2N1 + O=[C]O,4.163
C-H,CC([CH]C(=O)O)N1CCCC2CCCSC2N1 + [H],4.187
C-H,CC(CC(=O)O)N1C[CH]CC2CCCSC2N1 + [H],4.223
C-H,CC(CC(=O)O)N1CCCC2C[CH]CSC2N1 + [H],4.265
C-H,CC(CC(=O)O)N1CC[CH]C2CCCSC2N1 + [H],4.279
C-H,CC(CC(=O)O)N1CCCC2[CH]CCSC2N1 + [H],4.303
O-H,CC(CC([O])=O)N1CCCC2CCCSC2N1 + [H],4.711
C-O,CC(C[C]=O)N1CCCC2CCCSC2N1 + [OH],4.755